Conformers (computed, gas phase, atoms numbered as in the SMILES, hydrogens last, machine-learned potential, ±0.4 kJ/mol)

**CC(=O)N[C@@H]1C[C@@H]1/C=C\C1CC1**

conformer	shape	ΔE (kJ/mol)
1	C1-C2-N4-C5 -173°; C2-N4-C5-C6 -109°; C6-C7-C8-C9 -141°; C8-C9-C10-C11 -147°	0.00
2	C1-C2-N4-C5 180°; C2-N4-C5-C6 148°; C6-C7-C8-C9 54°; C8-C9-C10-C11 -143°	2.97
3	C1-C2-N4-C5 8°; C2-N4-C5-C6 -79°; C6-C7-C8-C9 154°; C8-C9-C10-C11 -144°	3.86
4	C1-C2-N4-C5 -7°; C2-N4-C5-C6 151°; C6-C7-C8-C9 144°; C8-C9-C10-C11 78°	7.62
5	C1-C2-N4-C5 -8°; C2-N4-C5-C6 152°; C6-C7-C8-C9 152°; C8-C9-C10-C11 -152°	8.28

**CC(=O)N[C@@H]1C[C@H]1/C=C\C1CC1**

conformer	shape	ΔE (kJ/mol)
1	C1-C2-N4-C5 175°; C2-N4-C5-C6 134°; C6-C7-C8-C9 -177°; C8-C9-C10-C11 138°	0.00
2	C1-C2-N4-C5 -8°; C2-N4-C5-C6 146°; C6-C7-C8-C9 -155°; C8-C9-C10-C11 150°	0.60
3	C1-C2-N4-C5 176°; C2-N4-C5-C6 152°; C6-C7-C8-C9 152°; C8-C9-C10-C11 144°	0.72
4	C1-C2-N4-C5 173°; C2-N4-C5-C6 145°; C6-C7-C8-C9 -47°; C8-C9-C10-C11 138°	4.26
5	C1-C2-N4-C5 10°; C2-N4-C5-C6 -79°; C6-C7-C8-C9 -51°; C8-C9-C10-C11 140°	8.70

**CC(=O)N[C@@H]1C[C@@H]1/C=C/F**

conformer	shape	ΔE (kJ/mol)
1	C1-C2-N4-C5 179°; C2-N4-C5-C6 144°; C6-C7-C8-C9 31°	0.00
2	C1-C2-N4-C5 -172°; C2-N4-C5-C6 -79°; C6-C7-C8-C9 151°	1.33
3	C1-C2-N4-C5 179°; C2-N4-C5-C6 158°; C6-C7-C8-C9 -132°	1.80
4	C1-C2-N4-C5 -179°; C2-N4-C5-C6 -82°; C6-C7-C8-C9 20°	3.71